Calculated interaction energies of O/N=C/CF and Clc1ccccc1, C···Cl (isolated molecules, molecules kept rigid in the shapes that they have in contact, zero with the same shapes far apart, from a machine-learned potential, ±0.1 kcal/mol)

| distance (Å) | energy (kcal/mol) |
| --- | --- |
| 3.51 | -2.3 |
| 3.71 | -3.9 |
| 3.91 | -4.3 |
| 4.11 | -4.1 |
| 4.31 | -3.6 |
| 4.61 | -2.9 |
| 4.91 | -2.2 |
| 5.41 | -1.4 |
| 5.91 | -0.9 |
| 6.91 | -0.4 |
| 7.91 | -0.2 |
| 9.91 | -0.1 |